# Conformers (computed, isolated molecules, atoms numbered as in the SMILES, hydrogens last, machine-learned potential, ±0.4 kJ/mol)

## CO[C@@H]1[C@@H]([N+](=O)[O-])[C@H](CO)[C@H](C(C)=O)CC[C@@H]1SC

conformer  shape                                                                                              relative energy (kJ/mol)
1          C1-O2-C3-C4 -76°; C3-C4-N5-O6 -85°; C4-C8-C9-O10 171°; C8-C9-O10-H28 -75°; C8-C11-C12-C13 -164°    0.00
2          C1-O2-C3-C4 -74°; C3-C4-N5-O6 80°; C4-C8-C9-O10 172°; C8-C9-O10-H28 177°; C8-C11-C12-C13 -165°     4.40
3          C1-O2-C3-C4 -73°; C3-C4-N5-O6 -90°; C4-C8-C9-O10 170°; C8-C9-O10-H28 -76°; C8-C11-C12-C13 -165°    4.61
4          C1-O2-C3-C4 -80°; C3-C4-N5-O6 -119°; C4-C8-C9-O10 -170°; C8-C9-O10-H28 -177°; C8-C11-C12-C13 139°  14.02
5          C1-O2-C3-C4 -89°; C3-C4-N5-O6 19°; C4-C8-C9-O10 60°; C8-C9-O10-H28 71°; C8-C11-C12-C13 174°        14.32

## CO[C@@H]1[C@@H](SC)SCC[C@@]2(C=O)[C@@H](NN)CN[C@@H]12

conformer  shape                                                                                                 relative energy (kJ/mol)
1          C1-O2-C3-C4 -73°; C3-C4-S5-C6 -169°; C9-C10-C11-O12 34°; C10-C13-N14-N15 -70°; C13-N14-N15-H34 -91°   0.00
2          C1-O2-C3-C4 -78°; C3-C4-S5-C6 -169°; C9-C10-C11-O12 38°; C10-C13-N14-N15 -175°; C13-N14-N15-H34 152°  2.34
3          C1-O2-C3-C4 -72°; C3-C4-S5-C6 -170°; C9-C10-C11-O12 25°; C10-C13-N14-N15 -79°; C13-N14-N15-H34 79°    7.69
4          C1-O2-C3-C4 -123°; C3-C4-S5-C6 84°; C9-C10-C11-O12 38°; C10-C13-N14-N15 -172°; C13-N14-N15-H34 -32°   14.78
5          C1-O2-C3-C4 72°; C3-C4-S5-C6 -168°; C9-C10-C11-O12 40°; C10-C13-N14-N15 -171°; C13-N14-N15-H34 -33°   18.68

## CO[C@@H]1[C@@H](SC)SCC[C@@]2(C=O)[C@@H](NN)CN[C@H]12

conformer  shape                                                                                                                                relative energy (kJ/mol)
1          C1-O2-C3-C4 -82°; C3-C4-S5-C6 -174°; C9-C10-C11-O12 44°; C10-C13-N14-N15 -169°; C13-N14-N15-H34 -84°                                 0.00
2          C1-O2-C3-C4 -136°; C3-C4-S5-C6 -160°; C9-C10-C11-O12 -8°; C10-C13-N14-N15 -78°; C13-N14-N15-H34 158°                                 0.71
3          C1-O2-C3-C4 -125°; C3-C4-S5-C6 -162°; C9-C10-C11-O12 -2°; C10-C13-N14-N15 -179°; C13-N14-N15-H34 -30°                                2.15
4          C1-O2-C3-C4 -87°; C3-C4-S5-C6 64°; C9-C10-C11-O12 14°; C10-C13-N14-N15 61°; C13-N14-N15-H34 152°                                     4.97
5          C1-O2-C3-C4 -78°; C3-C4-S5-C6 -163°; C9-C10-C11-O12 -4°; C10-C13-N14-N15 58°; C13-N14-N15-H34 30°; hydrogen bond N15-H···N17 2.12 Å  6.40

## CO[C@@H]1[C@@H](SC)SCC[C@@]2(C=O)[C@@H]1NC[C@H]2NN

conformer  shape                                                                                                                                   relative energy (kJ/mol)
1          C1-O2-C3-C4 -81°; C3-C4-S5-C6 59°; C9-C10-C11-O12 -35°; C15-C16-N17-N18 47°; C16-N17-N18-H38 84°                                        0.00
2          C1-O2-C3-C4 -75°; C3-C4-S5-C6 -167°; C9-C10-C11-O12 -40°; C15-C16-N17-N18 -157°; C16-N17-N18-H38 -93°; hydrogen bond N14-H···O2 2.23 Å  2.61
3          C1-O2-C3-C4 -135°; C3-C4-S5-C6 -89°; C9-C10-C11-O12 -2°; C15-C16-N17-N18 -175°; C16-N17-N18-H38 153°                                    5.29
4          C1-O2-C3-C4 -83°; C3-C4-S5-C6 58°; C9-C10-C11-O12 163°; C15-C16-N17-N18 47°; C16-N17-N18-H38 84°                                        5.31
5          C1-O2-C3-C4 -76°; C3-C4-S5-C6 -166°; C9-C10-C11-O12 157°; C15-C16-N17-N18 -158°; C16-N17-N18-H38 87°; hydrogen bond N14-H···O2 2.19 Å   8.48

## CO[C@@H]1[C@@H]2[C@H](OC3CCCC3)CN[C@@]2(Cl)CC[C@@H]1S(N)(=O)=O

conformer  shape                                                                                                                                                                                                                                     relative energy (kJ/mol)
1          C1-O2-C3-C4 -109°; C4-C5-O6-C7 171°; C5-O6-C7-C8 -151°; C17-C18-S19-N20 -53°; C18-S19-N20-H46 80°; O2 on C3 axial; C5 on C4 equatorial; N13 on C14 equatorial; Cl15 on C14 axial; S19 on C18 equatorial; hydrogen bond N20-H···O2 2.15 Å  0.00
2          C1-O2-C3-C4 -107°; C4-C5-O6-C7 172°; C5-O6-C7-C8 -72°; C17-C18-S19-N20 -48°; C18-S19-N20-H46 153°; O2 on C3 axial; C5 on C4 equatorial; N13 on C14 equatorial; Cl15 on C14 axial; S19 on C18 equatorial                                   3.17
3          C1-O2-C3-C4 -106°; C4-C5-O6-C7 154°; C5-O6-C7-C8 -72°; C17-C18-S19-N20 -47°; C18-S19-N20-H46 -78°; O2 on C3 axial; C5 on C4 equatorial; N13 on C14 equatorial; Cl15 on C14 axial; S19 on C18 equatorial                                   12.47
4          C1-O2-C3-C4 -114°; C4-C5-O6-C7 173°; C5-O6-C7-C8 171°; C17-C18-S19-N20 75°; C18-S19-N20-H46 111°; O2 on C3 axial; C5 on C4 equatorial; N13 on C14 equatorial; Cl15 on C14 axial; S19 on C18 equatorial                                    13.03

## CO[C@@H]1[C@H]2[C@@H](OC3CCCC3)CN[C@@]2(Cl)CC[C@H]1S(N)(=O)=O

conformer  shape                                                                                                                                 relative energy (kJ/mol)
1          C1-O2-C3-C4 -107°; C4-C5-O6-C7 -155°; C5-O6-C7-C8 170°; C17-C18-S19-N20 -163°; C18-S19-N20-H46 79°; hydrogen bond N20-H···O2 2.12 Å   0.00
2          C1-O2-C3-C4 -102°; C4-C5-O6-C7 -161°; C5-O6-C7-C8 -84°; C17-C18-S19-N20 -158°; C18-S19-N20-H46 -77°; hydrogen bond N20-H···O2 2.28 Å  5.73
3          C1-O2-C3-C4 59°; C4-C5-O6-C7 -145°; C5-O6-C7-C8 -172°; C17-C18-S19-N20 -48°; C18-S19-N20-H46 114°                                     10.10
4          C1-O2-C3-C4 -133°; C4-C5-O6-C7 -152°; C5-O6-C7-C8 169°; C17-C18-S19-N20 -51°; C18-S19-N20-H46 -119°                                   13.18
5          C1-O2-C3-C4 53°; C4-C5-O6-C7 -149°; C5-O6-C7-C8 170°; C17-C18-S19-N20 -168°; C18-S19-N20-H46 143°                                     14.60